Bond strengths (calculated, isolated molecules, 298.15 K, some bonds left out, machine-learned potential, ±0.5 kcal/mol):

Sc1ncccn1:

{"bond": "C-H", "radicals_formed": "Sc1nc[c]cn1 + hydrogen atom ([H])", "bond_dissociation_enthalpy_kcal_per_mol": 115.2}
{"bond": "C-H", "radicals_formed": "Sc1n[c]ccn1 + hydrogen atom ([H])", "bond_dissociation_enthalpy_kcal_per_mol": 106.9}
{"bond": "S-H", "radicals_formed": "[S]c1ncccn1 + hydrogen atom ([H])", "bond_dissociation_enthalpy_kcal_per_mol": 89.6}
{"bond": "C-S", "radicals_formed": "sulfanyl radical ([SH]) + [c]1ncccn1", "bond_dissociation_enthalpy_kcal_per_mol": 87.1}

CSN1CCC(Br)C1:

{"bond": "C-H", "radicals_formed": "CSN1CC[C](Br)C1 + hydrogen atom ([H])", "bond_dissociation_enthalpy_kcal_per_mol": 97.5}
{"bond": "C-H", "radicals_formed": "CSN1C[CH]C(Br)C1 + hydrogen atom ([H])", "bond_dissociation_enthalpy_kcal_per_mol": 96.7}
{"bond": "C-H", "radicals_formed": "[CH2]SN1CCC(Br)C1 + hydrogen atom ([H])", "bond_dissociation_enthalpy_kcal_per_mol": 94.4}
{"bond": "C-H", "radicals_formed": "CSN1[CH]CC(Br)C1 + hydrogen atom ([H])", "bond_dissociation_enthalpy_kcal_per_mol": 91.9}
{"bond": "C-H", "radicals_formed": "CSN1[CH]C(Br)CC1 + hydrogen atom ([H])", "bond_dissociation_enthalpy_kcal_per_mol": 83.3}
{"bond": "C-Br", "radicals_formed": "CSN1C[CH]CC1 + bromine atom ([Br])", "bond_dissociation_enthalpy_kcal_per_mol": 69.4}
{"bond": "N-S", "radicals_formed": "C[S] + BrC1CC[N]C1", "bond_dissociation_enthalpy_kcal_per_mol": 59.0}
{"bond": "C-S", "radicals_formed": "methyl radical ([CH3]) + [S]N1CCC(Br)C1", "bond_dissociation_enthalpy_kcal_per_mol": 57.1}

C=C(C)CS(N)(=O)=O:

{"bond": "C-H", "radicals_formed": "[CH]=C(C)CS(N)(=O)=O + hydrogen atom ([H])", "bond_dissociation_enthalpy_kcal_per_mol": 112.4}
{"bond": "N-H", "radicals_formed": "C=C(C)CS([NH])(=O)=O + hydrogen atom ([H])", "bond_dissociation_enthalpy_kcal_per_mol": 106.3}
{"bond": "C-C", "radicals_formed": "C=[C]CS(N)(=O)=O + methyl radical ([CH3])", "bond_dissociation_enthalpy_kcal_per_mol": 101.6}
{"bond": "C-C", "radicals_formed": "C=[C]C + [CH2]S(N)(=O)=O", "bond_dissociation_enthalpy_kcal_per_mol": 101.4}
{"bond": "C-H", "radicals_formed": "C=C(C)[CH]S(N)(=O)=O + hydrogen atom ([H])", "bond_dissociation_enthalpy_kcal_per_mol": 90.6}
{"bond": "C-H", "radicals_formed": "[CH2]C(=C)CS(N)(=O)=O + hydrogen atom ([H])", "bond_dissociation_enthalpy_kcal_per_mol": 89.0}
{"bond": "N-S", "radicals_formed": "C=C(C)C[S](=O)=O + amino radical ([NH2])", "bond_dissociation_enthalpy_kcal_per_mol": 77.6}
{"bond": "C-S", "radicals_formed": "[CH2]C(=C)C + N[S](=O)=O", "bond_dissociation_enthalpy_kcal_per_mol": 62.1}

O=Cc1cocc1S:

{"bond": "C-H", "radicals_formed": "O=Cc1co[c]c1S + hydrogen atom ([H])", "bond_dissociation_enthalpy_kcal_per_mol": 121.5}
{"bond": "C-H", "radicals_formed": "O=Cc1[c]occ1S + hydrogen atom ([H])", "bond_dissociation_enthalpy_kcal_per_mol": 119.6}
{"bond": "C-C", "radicals_formed": "formyl radical ([CH]=O) + Sc1[c]coc1", "bond_dissociation_enthalpy_kcal_per_mol": 107.2}
{"bond": "C-S", "radicals_formed": "O=Cc1[c]coc1 + sulfanyl radical ([SH])", "bond_dissociation_enthalpy_kcal_per_mol": 96.0}
{"bond": "C-H", "radicals_formed": "O=[C]c1cocc1S + hydrogen atom ([H])", "bond_dissociation_enthalpy_kcal_per_mol": 91.0}
{"bond": "S-H", "radicals_formed": "O=Cc1cocc1[S] + hydrogen atom ([H])", "bond_dissociation_enthalpy_kcal_per_mol": 80.3}

O=C1NC(=O)C(c2ccco2)C1F:

{"bond": "C-H", "radicals_formed": "O=C1NC(=O)C(c2[c]cco2)C1F + hydrogen atom ([H])", "bond_dissociation_enthalpy_kcal_per_mol": 120.5}
{"bond": "C-H", "radicals_formed": "O=C1NC(=O)C(c2c[c]co2)C1F + hydrogen atom ([H])", "bond_dissociation_enthalpy_kcal_per_mol": 120.3}
{"bond": "C-H", "radicals_formed": "O=C1NC(=O)C(c2cc[c]o2)C1F + hydrogen atom ([H])", "bond_dissociation_enthalpy_kcal_per_mol": 120.3}
{"bond": "C-C", "radicals_formed": "O=C1[CH]C(F)C(=O)N1 + [c]1ccco1", "bond_dissociation_enthalpy_kcal_per_mol": 107.5}
{"bond": "C-F", "radicals_formed": "O=C1[CH]C(c2ccco2)C(=O)N1 + fluorine atom ([F])", "bond_dissociation_enthalpy_kcal_per_mol": 103.3}
{"bond": "C-H", "radicals_formed": "O=C1NC(=O)C(c2ccco2)[C]1F + hydrogen atom ([H])", "bond_dissociation_enthalpy_kcal_per_mol": 93.9}
{"bond": "C-H", "radicals_formed": "O=C1NC(=O)C(F)[C]1c1ccco1 + hydrogen atom ([H])", "bond_dissociation_enthalpy_kcal_per_mol": 78.3}

CC(=O)C1CCCC1C(C)C:

{"bond": "C-H", "radicals_formed": "[CH2]C(C)C1CCCC1C(C)=O + hydrogen atom ([H])", "bond_dissociation_enthalpy_kcal_per_mol": 101.6}
{"bond": "C-H", "radicals_formed": "CC(=O)C1C[CH]CC1C(C)C + hydrogen atom ([H])", "bond_dissociation_enthalpy_kcal_per_mol": 98.4}
{"bond": "C-H", "radicals_formed": "C[C](C)C1CCCC1C(C)=O + hydrogen atom ([H])", "bond_dissociation_enthalpy_kcal_per_mol": 97.5}
{"bond": "C-H", "radicals_formed": "CC(=O)C1CC[CH]C1C(C)C + hydrogen atom ([H])", "bond_dissociation_enthalpy_kcal_per_mol": 97.3}
{"bond": "C-H", "radicals_formed": "[CH2]C(=O)C1CCCC1C(C)C + hydrogen atom ([H])", "bond_dissociation_enthalpy_kcal_per_mol": 97.1}
{"bond": "C-H", "radicals_formed": "CC(=O)C1[CH]CCC1C(C)C + hydrogen atom ([H])", "bond_dissociation_enthalpy_kcal_per_mol": 96.8}
{"bond": "C-H", "radicals_formed": "CC(=O)C1CCC[C]1C(C)C + hydrogen atom ([H])", "bond_dissociation_enthalpy_kcal_per_mol": 95.5}
{"bond": "C-H", "radicals_formed": "CC(=O)[C]1CCCC1C(C)C + hydrogen atom ([H])", "bond_dissociation_enthalpy_kcal_per_mol": 88.2}
{"bond": "C-C", "radicals_formed": "C[CH]C1CCCC1C(C)=O + methyl radical ([CH3])", "bond_dissociation_enthalpy_kcal_per_mol": 88.0}
{"bond": "C-C", "radicals_formed": "CC(=O)C1[CH]CCC1 + isopropyl radical (C[CH]C)", "bond_dissociation_enthalpy_kcal_per_mol": 85.3}
{"bond": "C-C", "radicals_formed": "methyl radical ([CH3]) + CC(C)C1CCCC1[C]=O", "bond_dissociation_enthalpy_kcal_per_mol": 84.4}
{"bond": "C-C", "radicals_formed": "acetyl radical (C[C]=O) + CC(C)C1[CH]CCC1", "bond_dissociation_enthalpy_kcal_per_mol": 81.0}

CSc1ccc(CN)[nH]1:

{"bond": "C-H", "radicals_formed": "CSc1[c]cc(CN)[nH]1 + hydrogen atom ([H])", "bond_dissociation_enthalpy_kcal_per_mol": 119.5}
{"bond": "C-H", "radicals_formed": "CSc1c[c]c(CN)[nH]1 + hydrogen atom ([H])", "bond_dissociation_enthalpy_kcal_per_mol": 119.0}
{"bond": "C-C", "radicals_formed": "CSc1cc[c][nH]1 + [CH2]N", "bond_dissociation_enthalpy_kcal_per_mol": 104.2}
{"bond": "N-H", "radicals_formed": "CSc1ccc(C[NH])[nH]1 + hydrogen atom ([H])", "bond_dissociation_enthalpy_kcal_per_mol": 100.4}
{"bond": "C-H", "radicals_formed": "[CH2]Sc1ccc(CN)[nH]1 + hydrogen atom ([H])", "bond_dissociation_enthalpy_kcal_per_mol": 94.7}
{"bond": "C-S", "radicals_formed": "C[S] + NCc1cc[c][nH]1", "bond_dissociation_enthalpy_kcal_per_mol": 94.1}
{"bond": "N-H", "radicals_formed": "CSC1=CC=C(CN)[N]1 + hydrogen atom ([H])", "bond_dissociation_enthalpy_kcal_per_mol": 86.6}
{"bond": "C-H", "radicals_formed": "CSc1ccc([CH]N)[nH]1 + hydrogen atom ([H])", "bond_dissociation_enthalpy_kcal_per_mol": 82.6}
{"bond": "C-N", "radicals_formed": "[CH2]c1ccc(SC)[nH]1 + amino radical ([NH2])", "bond_dissociation_enthalpy_kcal_per_mol": 72.0}
{"bond": "C-S", "radicals_formed": "methyl radical ([CH3]) + NCc1ccc([S])[nH]1", "bond_dissociation_enthalpy_kcal_per_mol": 57.1}

CCC(=O)OC(=O)CSC:

{"bond": "C-H", "radicals_formed": "[CH2]CC(=O)OC(=O)CSC + hydrogen atom ([H])", "bond_dissociation_enthalpy_kcal_per_mol": 102.1}
{"bond": "C-H", "radicals_formed": "[CH2]SCC(=O)OC(=O)CC + hydrogen atom ([H])", "bond_dissociation_enthalpy_kcal_per_mol": 94.9}
{"bond": "C-H", "radicals_formed": "C[CH]C(=O)OC(=O)CSC + hydrogen atom ([H])", "bond_dissociation_enthalpy_kcal_per_mol": 93.4}
{"bond": "C-C", "radicals_formed": "ethyl radical ([CH2]C) + CSCC(=O)O[C]=O", "bond_dissociation_enthalpy_kcal_per_mol": 91.7}
{"bond": "C-O", "radicals_formed": "CCC([O])=O + CSC[C]=O", "bond_dissociation_enthalpy_kcal_per_mol": 90.5}
{"bond": "C-O", "radicals_formed": "CC[C]=O + CSCC([O])=O", "bond_dissociation_enthalpy_kcal_per_mol": 88.4}
{"bond": "C-C", "radicals_formed": "methyl radical ([CH3]) + [CH2]C(=O)OC(=O)CSC", "bond_dissociation_enthalpy_kcal_per_mol": 87.1}
{"bond": "C-H", "radicals_formed": "CCC(=O)OC(=O)[CH]SC + hydrogen atom ([H])", "bond_dissociation_enthalpy_kcal_per_mol": 85.9}
{"bond": "C-C", "radicals_formed": "CCC(=O)O[C]=O + [CH2]SC", "bond_dissociation_enthalpy_kcal_per_mol": 82.1}
{"bond": "C-S", "radicals_formed": "CCC(=O)OC(=O)C[S] + methyl radical ([CH3])", "bond_dissociation_enthalpy_kcal_per_mol": 75.4}
{"bond": "C-S", "radicals_formed": "[CH2]C(=O)OC(=O)CC + C[S]", "bond_dissociation_enthalpy_kcal_per_mol": 69.1}